Computed positions (Å) and forces (eV/Å, ±0.009), one bond to hydrogen stretched or pressed. Atoms in the order of the SMILES, hydrogens last

| molecule | bond | relaxed length (Å) | length (Å) | force on H, away from its neighbour (eV/Å) | energy above the relaxed shape (eV) |
| --- | --- | --- | --- | --- | --- |
| CC/C=C/CCC#N | C6–H18 | 1.089 | 0.959 | 6.336 | 0.362 |
| C=C(C)C#CCC(F)F | C6–H15 | 1.090 | 1.198 | -2.632 | 0.159 |
| C=CCC[C@@H](C=O)NC(C)=O | N8–H21 | 1.007 | 0.886 | 8.171 | 0.432 |
| FC(F)(F)O[C@@H]1C[C@@H]1Br | C7–H11 | 1.079 | 1.295 | -4.186 | 0.555 |

# CC/C=C/CCC#N

C1: at (2.903, 0.150, -0.603); force (0.027, -0.005, -0.015)
C2: at (1.779, 1.177, -0.505); force (-0.005, 0.032, -0.003)
C3: at (0.442, 0.576, -0.801); force (-0.050, -0.002, 0.025)
C4: at (-0.573, 0.516, 0.063); force (0.038, 0.025, -0.043)
C5: at (-1.895, -0.116, -0.239); force (0.105, 0.032, 0.025)
C6: at (-2.180, -1.332, 0.653); force (5.295, 2.454, 1.478)
C7: at (-2.223, -0.969, 2.070); force (0.089, 0.083, 0.157)
N8: at (-2.253, -0.649, 3.181); force (-0.005, -0.032, -0.091)
H9: at (2.927, -0.308, -1.592); force (-0.002, 0.004, 0.005)
H10: at (3.872, 0.613, -0.424); force (-0.001, -0.003, 0.000)
H11: at (2.764, -0.644, 0.129); force (-0.005, -0.010, 0.008)
H12: at (1.973, 1.987, -1.213); force (-0.003, -0.008, 0.010)
H13: at (1.762, 1.622, 0.491); force (0.000, -0.007, -0.007)
H14: at (0.309, 0.150, -1.793); force (0.008, 0.002, -0.001)
H15: at (-0.448, 0.933, 1.058); force (-0.003, 0.000, -0.001)
H16: at (-2.699, 0.610, -0.103); force (-0.015, 0.001, 0.003)
H17: at (-1.921, -0.443, -1.278); force (-0.003, -0.008, -0.007)
H18: at (-3.021, -1.731, 0.422); force (-5.556, -2.611, -1.569)
H19: at (-1.404, -2.085, 0.518); force (0.084, 0.055, 0.025)

# C=C(C)C#CCC(F)F

C1: at (1.535, 2.073, -1.352); force (0.006, -0.003, 0.017)
C2: at (1.408, 1.130, -0.410); force (-0.017, 0.004, -0.020)
C3: at (2.368, 0.982, 0.736); force (0.014, -0.005, 0.019)
C4: at (0.323, 0.194, -0.452); force (0.011, 0.007, 0.001)
C5: at (-0.565, -0.625, -0.441); force (-0.086, -0.028, -0.058)
C6: at (-1.664, -1.583, -0.417); force (-1.310, 0.352, -1.905)
C7: at (-2.520, -1.418, 0.817); force (-0.121, 0.020, -0.079)
F8: at (-1.814, -1.748, 1.925); force (0.025, -0.012, -0.013)
F9: at (-3.572, -2.275, 0.744); force (0.003, -0.002, 0.021)
H10: at (2.355, 2.777, -1.317); force (-0.001, -0.004, 0.000)
H11: at (0.828, 2.154, -2.163); force (-0.005, -0.001, -0.007)
H12: at (2.830, -0.005, 0.720); force (-0.005, 0.010, 0.003)
H13: at (1.844, 1.079, 1.686); force (0.008, -0.003, -0.007)
H14: at (3.148, 1.739, 0.683); force (-0.009, -0.006, -0.002)
H15: at (-2.368, -1.439, -1.376); force (1.530, -0.325, 2.117)
H16: at (-1.291, -2.607, -0.423); force (-0.046, -0.007, -0.084)
H17: at (-2.908, -0.410, 0.950); force (0.005, 0.006, -0.002)

# C=CCC[C@@H](C=O)NC(C)=O

C1: at (-3.802, 0.912, -0.553); force (0.017, 0.002, 0.016)
C2: at (-2.673, 0.252, -0.808); force (-0.006, -0.008, -0.004)
C3: at (-1.437, 0.329, 0.031); force (0.003, 0.012, 0.031)
C4: at (-0.248, 0.849, -0.771); force (0.020, 0.012, -0.018)
C5: at (1.065, 0.866, 0.024); force (-0.023, 0.051, -0.093)
C6: at (0.953, 1.832, 1.173); force (-0.015, 0.002, 0.005)
O7: at (1.130, 1.529, 2.328); force (0.015, -0.014, -0.001)
N8: at (1.450, -0.420, 0.537); force (-0.441, 0.735, -7.927)
C9: at (1.979, -1.370, -0.277); force (-0.016, 0.043, -0.127)
C10: at (2.423, -2.640, 0.403); force (-0.011, -0.006, 0.057)
O11: at (2.063, -1.211, -1.483); force (0.008, -0.018, 0.016)
H12: at (-3.892, 1.555, 0.313); force (0.005, -0.007, -0.010)
H13: at (-4.664, 0.823, -1.197); force (-0.010, 0.002, -0.011)
H14: at (-2.616, -0.383, -1.686); force (-0.008, 0.005, 0.005)
H15: at (-1.627, 0.963, 0.901); force (0.006, -0.004, -0.018)
H16: at (-1.190, -0.666, 0.410); force (-0.007, -0.010, 0.004)
H17: at (-0.086, 0.228, -1.651); force (-0.003, 0.005, 0.001)
H18: at (-0.452, 1.863, -1.124); force (-0.002, -0.005, -0.002)
H19: at (1.848, 1.240, -0.646); force (-0.018, -0.002, -0.003)
H20: at (0.670, 2.860, 0.891); force (0.002, -0.005, -0.012)
H21: at (1.503, -0.498, 1.418); force (0.488, -0.809, 8.117)
H22: at (2.499, -2.539, 1.484); force (-0.006, 0.004, -0.016)
H23: at (1.707, -3.427, 0.173); force (0.003, 0.013, -0.006)
H24: at (3.386, -2.933, -0.007); force (0.003, 0.003, -0.001)

# FC(F)(F)O[C@@H]1C[C@@H]1Br

F1: at (-1.467, 1.585, 0.732); force (0.010, 0.012, 0.011)
C2: at (-1.904, 0.412, 0.280); force (-0.038, -0.012, -0.012)
F3: at (-2.454, 0.644, -0.919); force (0.011, -0.005, 0.004)
F4: at (-2.843, -0.036, 1.088); force (0.012, 0.000, -0.007)
O5: at (-0.934, -0.519, 0.212); force (-0.020, -0.014, 0.011)
C6: at (0.197, -0.130, -0.525); force (0.060, -0.046, -0.105)
C7: at (1.365, -1.050, -0.413); force (2.078, -0.577, -3.149)
C8: at (1.429, 0.319, 0.203); force (0.100, -0.037, -0.077)
Br9: at (1.417, 0.482, 2.093); force (0.010, -0.015, 0.005)
H10: at (-0.033, 0.337, -1.472); force (-0.012, 0.019, -0.004)
H11: at (2.072, -1.294, -1.470); force (-2.288, 0.750, 3.425)
H12: at (1.238, -1.872, 0.275); force (0.095, -0.085, -0.106)
H13: at (2.035, 1.082, -0.258); force (-0.019, 0.008, 0.004)